## Calculated geometry and vibrations of CS(=O)(=O)[C@@]12C[C@@H](C(N)=O)C[C@H]1C[C@H](/C=N/O)C[C@@H]2OC1(O)CC1, C15H24N2O6S (isolated molecules, Å, at the energy minimum)

48
C15H24N2O6S
C 2.7741 -0.1604 -1.3164
S 1.9366 0.5683 0.0555
O 1.6789 1.9453 -0.2748
O 2.6999 0.2817 1.2417
C 0.3379 -0.3017 0.1670
C 0.5572 -1.8189 0.1085
C 0.9936 -2.2385 1.5249
C 2.4806 -2.5713 1.5751
N 3.0284 -2.6267 2.8180
O 3.1133 -2.8760 0.5792
C 0.5261 -1.1067 2.4785
C -0.2640 -0.1566 1.5779
C -0.4576 1.2795 2.0318
C -1.1045 2.1324 0.9069
C -2.2115 2.9693 1.4565
N -2.1677 4.2365 1.3522
O -3.3092 4.8190 1.9304
C -1.6542 1.2520 -0.2239
C -0.6247 0.3280 -0.8831
O -1.3744 -0.6718 -1.5796
C -1.0277 -0.8096 -2.9133
O 0.2257 -1.3686 -3.1371
C -2.1416 -1.1216 -3.8404
C -1.4398 0.2386 -3.8797
H 2.1031 -0.2172 -2.1705
H 3.5958 0.5241 -1.5163
H 3.1446 -1.1400 -1.0262
H -0.4070 -2.2612 -0.1340
H 1.2737 -2.1504 -0.6366
H 0.4987 -3.1756 1.7894
H 2.5907 -2.1357 3.5744
H 4.0275 -2.7257 2.8542
H -0.0990 -1.4853 3.2868
H 1.3731 -0.5801 2.9113
H -1.2586 -0.6004 1.4564
H 0.4966 1.7215 2.3197
H -1.0916 1.2836 2.9216
H -0.3541 2.8010 0.4927
H -3.0594 2.4894 1.9463
H -3.1498 5.7558 1.7986
H -2.0867 1.8863 -0.9983
H -2.4656 0.6230 0.1511
H -0.0471 0.8974 -1.6111
H 0.1824 -2.2953 -2.8826
H -3.1369 -1.1512 -3.4261
H -1.9349 -1.8027 -4.6513
H -0.7819 0.4330 -4.7118
H -1.9891 1.0834 -3.4936

Vibrational wavenumbers, cm⁻¹: 39, 41, 49, 58, 70, 74, 92, 101, 124, 148, 163, 182, 186, 203, 224, 239, 250, 268, 272, 276, 288, 339, 348, 360, 371, 380, 386, 397, 399, 414, 434, 450, 462, 487, 504, 514, 525, 545, 556, 565, 584, 608, 652, 663, 684, 748, 767, 770, 779, 795, 835, 881, 894, 918, 935, 953, 955, 967, 973, 982, 990, 996, 1006, 1014, 1030, 1036, 1054, 1070, 1076, 1086, 1097, 1112, 1131, 1134, 1146, 1158, 1161, 1172, 1188, 1208, 1218, 1230, 1262, 1270, 1278, 1289, 1301, 1302, 1307, 1314, 1318, 1342, 1344, 1357, 1365, 1368, 1378, 1387, 1388, 1400, 1408, 1415, 1445, 1451, 1458, 1483, 1498, 1501, 1505, 1518, 1521, 1633, 1704, 1752, 3002, 3036, 3037, 3049, 3053, 3066, 3075, 3089, 3090, 3092, 3092, 3122, 3126, 3154, 3154, 3158, 3162, 3172, 3250, 3261, 3598, 3728, 3801, 3846
Zero-point energy: 10.843 eV
Entropy at 298.15 K (vibrations below 60 cm^-1 counted as 60): 672.7 J/(mol K)
Rotational constants (GHz): 0.268, 0.191, 0.137